Computed proton affinities (isolated molecules, 298.15 K, ±2 kJ/mol)

O=[N+]([O-])CBc1ccncc1:

ion formed,atom,proton affinity (kJ/mol)
O=[N+]([O-])CBc1cc[nH+]cc1,N,917.8

OB(O)BCOc1ccccc1:

ion formed,atom,proton affinity (kJ/mol)
OB(O)BC[OH+]c1ccccc1,O,861.2

OB(O)CBc1ccc(Cl)cc1:

ion formed,atom,proton affinity (kJ/mol)
OB([OH2+])CBc1ccc(Cl)cc1,O,789.3